Calculated bond strengths (isolated molecules, 298.15 K, ±0.03 eV)

O=Cc1scnc1S(=O)(=O)Nc1ccsc1:

| bond | radicals formed | bond dissociation enthalpy (eV) |
| --- | --- | --- |
| C-H | O=Cc1scnc1S(=O)(=O)Nc1[c]scc1 + [H] | 5.174 |
| C-H | O=Cc1scnc1S(=O)(=O)Nc1c[c]sc1 + [H] | 5.122 |
| C-H | O=Cc1scnc1S(=O)(=O)Nc1[c]csc1 + [H] | 5.055 |
| C-H | O=Cc1s[c]nc1S(=O)(=O)Nc1ccsc1 + [H] | 4.880 |
| C-N | [NH]S(=O)(=O)c1ncsc1C=O + [c]1ccsc1 | 4.725 |
| C-C | [CH]=O + O=S(=O)(Nc1ccsc1)c1[c]scn1 | 4.544 |
| C-H | O=[C]c1scnc1S(=O)(=O)Nc1ccsc1 + [H] | 4.066 |
| N-H | O=Cc1scnc1S(=O)(=O)[N]c1ccsc1 + [H] | 3.881 |
| C-S | O=Cc1[c]ncs1 + O=[S](=O)Nc1ccsc1 | 3.631 |
| N-S | O=Cc1scnc1[S](=O)=O + [NH]c1ccsc1 | 2.774 |

O=Cn1ccnn1:

| bond | radicals formed | bond dissociation enthalpy (eV) |
| --- | --- | --- |
| C-H | O=Cn1[c]cnn1 + [H] | 5.343 |
| C-H | O=Cn1c[c]nn1 + [H] | 5.226 |
| C-H | O=[C]n1ccnn1 + [H] | 4.298 |
| C-N | [CH]=O + C1=CN=N[N]1 | 4.141 |

O=Cn1cnc(OC(=O)c2cscc2Br)c1CBr:

| bond | radicals formed | bond dissociation enthalpy (eV) |
| --- | --- | --- |
| C-H | O=Cn1cnc(OC(=O)c2cs[c]c2Br)c1CBr + [H] | 5.193 |
| C-H | O=Cn1cnc(OC(=O)c2[c]scc2Br)c1CBr + [H] | 5.163 |
| C-H | O=Cn1[c]nc(OC(=O)c2cscc2Br)c1CBr + [H] | 5.095 |
| C-C | O=Cn1[c]c(OC(=O)c2cscc2Br)nc1 + [CH2]Br | 4.817 |
| C-C | O=[C]Oc1ncn(C=O)c1CBr + Brc1[c]csc1 | 4.761 |
| C-O | O=Cn1cn[c]c1CBr + [O]C(=O)c1cscc1Br | 4.604 |
| C-H | O=[C]n1cnc(OC(=O)c2cscc2Br)c1CBr + [H] | 4.159 |
| C-H | O=Cn1cnc(OC(=O)c2cscc2Br)c1[CH]Br + [H] | 3.888 |
| C-Br | O=Cn1cnc(OC(=O)c2[c]csc2)c1CBr + [Br] | 3.555 |
| C-N | [CH]=O + O=C(OC1=C(CBr)[N]C=N1)c1cscc1Br | 3.303 |
| C-O | [O]c1ncn(C=O)c1CBr + O=[C]c1cscc1Br | 2.955 |
| C-Br | [CH2]c1c(OC(=O)c2cscc2Br)ncn1C=O + [Br] | 2.430 |